Computed heats of reaction (isolated molecules, 298.15 K, machine-learned potential, ±3 kJ/mol)

reaction                                       ΔH (kJ/mol)
Cc1cscc1C(C)C + ClCl ⇌ Cc1cscc1C(C)(C)Cl + Cl  -131.6
Cc1cscc1C(C)C + ClCl ⇌ Cc1c(C(C)C)csc1Cl + Cl  -110.1
O=CCC(=O)B(O)O + OO ⇌ O=C(O)CC(=O)B(O)O + O    -369.7
O=CCC(=O)B(O)O + C#N ⇌ N#CC(O)CC(=O)B(O)O      -57.0